## Geometry, computed (isolated molecules, Å, at the energy minimum)

### O=C(O)[C@]1(F)C[C@@H]2CCS[C@H]2S1, C7H9FO2S2

21
C7H9FO2S2
H 0.498 -1.480 1.357
H -0.396 1.788 -0.114
C -1.322 -1.069 0.316
C -0.211 0.994 -0.838
C -2.468 -1.061 1.316
H -0.176 0.129 1.680
C 2.062 0.745 -0.140
S -1.753 0.071 -1.058
O -3.495 -1.809 0.896
C 2.288 1.354 -1.533
C 0.760 -0.020 -0.268
O -2.463 -0.431 2.339
H 0.892 -0.800 -1.025
F -1.189 -2.351 -0.183
H 2.851 2.282 -1.495
H 2.902 0.111 0.140
C 0.012 -0.616 0.907
H 1.963 1.533 0.609
S 0.629 1.690 -2.277
H -4.192 -1.712 1.557
H 2.806 0.654 -2.184

Rotational constants (GHz): 1.630, 0.453, 0.418

### O=C(O)C1(NCc2ncsn2)CCOCC1, C9H13N3O3S

29
C9H13N3O3S
C -1.669 -0.018 -1.974
H 0.766 1.052 -1.086
H 0.115 -1.155 -2.186
H 0.783 -2.749 -0.141
C 1.839 -1.234 -0.069
H -4.224 1.777 -1.243
C -3.339 1.333 -1.670
O 2.881 -0.654 -0.209
S -2.536 1.948 -3.038
H -0.616 -0.403 2.159
H 1.211 2.840 0.616
C 1.394 1.789 0.831
O 1.110 1.612 2.208
C 0.519 -0.562 0.353
H 1.203 0.225 3.668
H -1.421 -1.219 0.303
O 1.738 -2.561 -0.223
C 1.358 0.274 2.593
C 0.407 -0.674 1.882
N -0.564 -1.382 -0.212
C 0.490 0.922 -0.038
H -0.537 1.270 0.089
H -1.351 -2.104 -1.993
H 2.399 0.009 2.378
H 0.581 -1.704 2.197
H 2.443 1.562 0.633
N -1.394 0.762 -2.994
C -0.825 -1.215 -1.640
N -2.761 0.260 -1.195

Rotational constants (GHz): 0.831, 0.310, 0.273

### O=C(O)C1(NS(=O)(=O)c2cncs2)CCCCCCC1, C12H18N2O4S2

38
C12H18N2O4S2
O 1.288 -1.949 -2.142
C -4.057 2.359 0.082
H -1.014 -0.661 3.218
N -4.368 1.289 -0.596
H 1.129 2.014 -1.401
H 2.690 0.896 -0.337
H -0.068 -1.792 -0.123
N 0.370 1.372 -1.213
O -0.989 0.461 -3.136
S -2.512 3.035 -0.242
C -0.873 -0.213 1.136
C 1.895 -1.862 1.684
C 1.380 -0.761 -1.992
C -2.250 1.779 -1.377
H -3.413 0.096 -2.079
H -1.172 -0.755 -0.945
H 3.104 -1.536 -0.070
C 1.004 -1.146 2.710
C -0.370 -0.752 -0.209
H 3.531 -0.543 1.300
H 1.297 -2.572 1.112
O -0.504 2.897 -2.902
H 1.065 -1.687 3.656
C 2.681 -0.942 0.743
C -3.339 0.955 -1.433
H 2.431 -0.536 -3.518
H 1.548 0.880 0.988
H -4.713 2.815 0.807
H -0.552 0.823 1.273
H -0.856 -2.071 2.197
C -0.481 -1.055 2.350
C 1.953 0.273 0.177
O 2.097 0.031 -2.811
S -0.799 1.624 -2.331
C 0.802 0.023 -0.812
H 2.632 -2.467 2.215
H -1.964 -0.176 1.103
H 1.399 -0.147 2.917

Rotational constants (GHz): 0.433, 0.250, 0.189

### O=C(O)[C@]1(Nc2ccc[nH]2)CCC[C@H](NCc2cn[nH]n2)C1, C14H20N6O2

42
C14H20N6O2
O 1.322 0.245 -3.559
C -1.063 -1.728 0.813
N -2.272 2.903 3.411
H 2.834 0.440 1.528
H -1.561 -2.550 0.291
N -3.019 2.429 1.343
C 3.254 0.503 0.540
H -1.383 -1.766 1.856
C -3.057 1.307 2.067
H 0.757 -2.832 1.176
N 3.419 0.667 -1.667
H -3.228 0.435 -0.468
C -3.537 0.015 1.472
C -1.038 -0.367 -1.276
C 2.527 0.595 -0.623
H 0.512 -2.679 -1.267
N -2.965 -0.307 0.171
N 1.127 0.613 -0.796
H -1.034 0.409 0.714
H -2.401 4.282 1.922
H -1.545 -1.154 -1.837
C 0.778 -0.618 -2.911
H 5.544 0.683 -1.844
C -2.587 1.608 3.353
C 0.451 -1.885 0.731
C -1.506 -0.420 0.171
H 0.934 -1.090 1.300
C 0.929 -1.837 -0.715
N -2.550 3.327 2.193
H 3.134 0.747 -2.627
C 4.630 0.521 0.185
H -2.466 0.972 4.211
H 0.516 -1.671 -4.425
O 0.318 -1.744 -3.482
C 0.485 -0.545 -1.410
H -4.620 0.052 1.357
H -1.322 0.593 -1.721
C 4.697 0.627 -1.184
H -3.324 -0.794 2.170
H 0.821 1.462 -1.252
H 5.471 0.469 0.853
H 2.016 -1.914 -0.763

Rotational constants (GHz): 0.424, 0.174, 0.148

### O=C(O)[C@]1(Nc2ccc[nH]2)CCC[C@@H](NCc2cn[nH]n2)C1, C14H20N6O2

42
C14H20N6O2
N -1.753 -1.851 1.362
H -2.992 0.256 2.482
H 2.233 -1.953 -0.464
H 2.208 -1.251 2.514
C 1.165 1.820 -1.407
C 1.458 -0.052 0.130
H 1.343 2.480 -0.545
H 4.079 3.238 -4.424
H 2.689 -2.798 1.838
C -4.346 0.018 -0.393
H -3.217 -1.754 -1.188
N -3.262 0.024 1.543
H -1.718 -1.571 3.272
H 0.085 1.747 -1.535
H -5.022 0.280 -1.186
C 1.128 3.076 -3.715
C 1.747 2.441 -2.631
C 0.585 -2.406 1.693
H -4.739 1.528 1.200
C -2.761 -1.024 0.817
C -0.013 -0.462 0.207
O -1.245 -0.818 3.677
H 0.335 -2.917 2.625
C -4.226 0.669 0.807
N 1.728 0.491 -1.199
H -0.659 0.413 0.123
H -1.706 -2.711 0.834
C -0.403 -0.379 2.721
C 2.035 -1.940 1.684
C -3.407 -1.054 -0.393
H 2.731 0.560 -1.328
N 2.064 3.479 -4.575
H -0.221 -1.098 -0.659
H 1.653 0.691 0.913
C 2.363 -1.252 0.366
N 3.183 3.082 -3.999
H 0.439 -3.123 0.878
O 0.284 0.590 2.891
H 0.086 3.254 -3.908
N 3.065 2.459 -2.839
C -0.399 -1.252 1.458
H 3.405 -0.928 0.356

Rotational constants (GHz): 0.410, 0.160, 0.129

### O=C(O)[C@]1(Nc2cccnn2)CC[C@H](Cl)C[C@H](O)C1, C12H16ClN3O3

35
C12H16ClN3O3
C 1.127 2.817 1.237
C -1.094 -2.065 -0.702
C 0.685 0.384 -0.859
H 2.443 1.321 -1.583
H -0.491 -5.254 -2.575
H -0.159 1.687 3.191
C 1.897 1.282 -0.641
O 1.348 -1.573 1.298
H -2.846 -4.367 -2.435
H -2.171 -0.568 0.094
C -0.999 1.317 0.784
N 0.116 -2.614 -0.795
H -1.796 0.997 1.460
C -2.230 -2.678 -1.281
H 0.023 0.830 -1.606
C -0.190 0.079 0.368
H -0.920 3.396 1.138
H 1.307 3.827 1.597
H -1.478 1.663 -0.136
H 0.847 3.155 -0.885
C -0.355 2.530 1.488
C -2.029 -3.842 -1.962
H 1.047 -0.552 -1.280
H 1.734 2.149 1.849
N -1.229 -0.902 -0.004
H 2.575 0.842 0.095
O -0.588 2.496 2.881
C 1.575 2.704 -0.209
Cl 3.069 3.689 -0.426
H -3.207 -2.226 -1.184
C 0.640 -0.487 1.543
O 0.664 0.039 2.631
H 1.090 -1.985 0.428
N 0.312 -3.750 -1.475
C -0.717 -4.343 -2.043

Rotational constants (GHz): 0.641, 0.197, 0.178